Reaction energies, calculated (isolated molecules, 298.15 K, from a machine-learned potential, ±0.6 kcal/mol):

| reaction | type | heat of reaction (kcal/mol) | ΔG (kcal/mol) |
| --- | --- | --- | --- |
| C1CC2CCSCC2N1 + chlorine, ClCl → ClC1CSCC2NCCC12 + hydrogen chloride, Cl | chlorination of a saturated carbon | -31.8 | -31.3 |
| C1CC2CCSCC2N1 + chlorine, ClCl → ClC1CC2CCSCC2N1 + hydrogen chloride, Cl | chlorination of a saturated carbon | -35.1 | -34.7 |
| C1CC2CCSCC2N1 + hydrogen peroxide, OO → O=S1CCC2CCNC2C1 + water, O | oxidation of the sulfur atom with hydrogen peroxide | -51.7 | -50.7 |
| C1CC2CCSCC2O1 + chlorine, ClCl → ClC1CSCC2OCCC12 + hydrogen chloride, Cl | chlorination of a saturated carbon | -30.8 | -30.2 |
| C1CC2CCSCC2O1 + hydrogen peroxide, OO → O=S1CCC2CCOC2C1 + water, O | oxidation of the sulfur atom with hydrogen peroxide | -51.2 | -49.8 |
| C1CC2CCSCC2O1 + chlorine, ClCl → ClC12CCOC1CSCC2 + hydrogen chloride, Cl | chlorination of a saturated carbon | -31.7 | -30.4 |
| C1CC2CCSCCC2O1 + hydrogen peroxide, OO → O=S1CCC2CCOC2CC1 + water, O | oxidation of the sulfur atom with hydrogen peroxide | -52.3 | -50.6 |
| C1CC2CCSCCC2O1 + chlorine, ClCl → ClC1CSCCC2OCCC12 + hydrogen chloride, Cl | chlorination of a saturated carbon | -31.4 | -30.7 |
| C1CC2CCSCCC2O1 + chlorine, ClCl → ClC1CC2CCSCCC2O1 + hydrogen chloride, Cl | chlorination of a saturated carbon | -36.3 | -35.5 |
| C1CC2CCSCOC23CCCNC3C1 + chlorine, ClCl → ClC1CNC2CCCC3CCSCOC32C1 + hydrogen chloride, Cl | chlorination of a saturated carbon | -29.7 | -29.2 |
| C1CC2CCSCOC23CCCNC3C1 + chlorine, ClCl → ClC1CCC23OCSCCC2CCCC3N1 + hydrogen chloride, Cl | chlorination of a saturated carbon | -36.1 | -35.8 |
| C1CC2CCSCOC23CCCNC3C1 + hydrogen peroxide, OO → O=S1CCC2CCCC3NCCCC23OC1 + water, O | oxidation of the sulfur atom with hydrogen peroxide | -43.4 | -42.5 |
| C1CC2CNC2C1 + chlorine, ClCl → ClC1NC2CCCC12 + hydrogen chloride, Cl | chlorination of a saturated carbon | -35.5 | -35.1 |
| C1CC2CNC2C1 + chlorine, ClCl → ClC12CCCC1CN2 + hydrogen chloride, Cl | chlorination of a saturated carbon | -35.5 | -34.9 |
| C1CC2CNC2CCN1 + chlorine, ClCl → ClC12CCNCCC1CN2 + hydrogen chloride, Cl | chlorination of a saturated carbon | -37.4 | -36.8 |
| C1CC2CNC2CCN1 + chlorine, ClCl → ClC1CC2CNC2CCN1 + hydrogen chloride, Cl | chlorination of a saturated carbon | -36.0 | -35.5 |
| C1CC2CNC2N1 + chlorine, ClCl → ClC12NCCC1CN2 + hydrogen chloride, Cl | chlorination of a saturated carbon | -35.0 | -34.6 |
| C1CC2CNC2N1 + chlorine, ClCl → ClC1CC2CNC2N1 + hydrogen chloride, Cl | chlorination of a saturated carbon | -33.2 | -33.0 |
| C1CC2CNCC2CS1 + hydrogen peroxide, OO → O=S1CCC2CNCC2C1 + water, O | oxidation of the sulfur atom with hydrogen peroxide | -52.4 | -50.7 |
| C1CC2CNCC2CS1 + chlorine, ClCl → ClC1NCC2CSCCC21 + hydrogen chloride, Cl | chlorination of a saturated carbon | -36.8 | -35.8 |
| C1CC2CNCC2CS1 + chlorine, ClCl → ClC1SCCC2CNCC21 + hydrogen chloride, Cl | chlorination of a saturated carbon | -29.3 | -28.4 |
| C1CC2CNCC2N1 + chlorine, ClCl → ClC1NCC2NCCC12 + hydrogen chloride, Cl | chlorination of a saturated carbon | -34.1 | -33.6 |
| C1CC2CNCC2N1 + chlorine, ClCl → ClC1CNC2CNCC12 + hydrogen chloride, Cl | chlorination of a saturated carbon | -32.2 | -31.5 |
| C1CC2CNCC2S1 + chlorine, ClCl → ClC12CNCC1CCS2 + hydrogen chloride, Cl | chlorination of a saturated carbon | -30.3 | -29.7 |
| C1CC2CNCC2S1 + chlorine, ClCl → ClC1CC2CNCC2S1 + hydrogen chloride, Cl | chlorination of a saturated carbon | -30.3 | -29.4 |
| C1CC2CNCC2S1 + hydrogen peroxide, OO → O=S1CCC2CNCC21 + water, O | oxidation of the sulfur atom with hydrogen peroxide | -51.0 | -49.7 |